# Isomers, computed (gas phase, 298.15 K, ±0.3 kcal/mol)

## C13H21N3O3S

isomer	ΔH relative to the lowest isomer listed (kcal/mol)
CC(C)O[C@@H]1CCC[C@@H](C(=O)CN)[C@H]1Oc1cnsn1	1.1
CC(C)O[C@@H]1CCC[C@H](C(=O)CN)[C@H]1Oc1cnsn1	1.0
CC(C)O[C@@H]1CCC[C@H](C(=O)CN)[C@@H]1Oc1cnsn1	1.0
CC(C)O[C@@H]1CCC[C@@H](C(=O)CN)[C@@H]1Oc1cnsn1	0.0

## C6H11NO2

isomer	ΔH relative to the lowest isomer listed (kcal/mol)
NC[C@@H]1CO[C@H](C=O)C1	0.2
NC[C@@H]1CO[C@@H](C=O)C1	0.0

## C13H13F3

isomer	ΔH relative to the lowest isomer listed (kcal/mol)
FC(F)(F)/C=C\c1cccc(C2CCC2)c1	3.8
FC(F)(F)/C=C/c1cccc(C2CCC2)c1	0.0